Geometry, computed (gas phase, Å, at the energy minimum)

31
C10H19FO
C -0.92 1.36 1.52
C 0.30 0.39 -0.45
H 2.56 -1.49 3.49
C -0.65 0.07 0.73
C -0.01 -0.98 1.65
H 0.11 -1.92 1.10
H -2.51 0.21 -0.41
C -1.99 -0.49 0.25
H 1.88 0.26 -2.77
C -0.27 1.36 -1.50
F 0.58 2.47 -1.59
C -0.25 0.62 -2.82
H -2.63 -0.68 1.11
H 1.24 0.30 2.85
H -1.16 0.03 -2.91
H -1.49 1.14 2.42
H 0.03 -1.62 -1.25
H -1.25 1.76 -1.25
O 1.71 -1.71 3.09
H 0.01 1.85 1.81
C 0.95 -0.32 -2.68
C 1.32 -0.61 2.26
H -1.86 -1.43 -0.28
H -0.20 1.31 -3.66
H 2.07 -0.44 1.48
C 0.78 -0.84 -1.25
H 1.17 0.90 -0.04
H 0.97 -1.11 -3.43
H -1.49 2.07 0.92
H 1.70 -1.27 -0.84
H -0.70 -1.19 2.47

Structure: CC(C)(CCO)[C@H]1CCC[C@@H]1F

29
C12H15NSi
H 1.48 2.34 0.56
H -0.00 1.67 -1.05
H 3.09 1.81 1.05
H 0.48 -2.41 1.56
C -0.99 1.25 -0.88
C 2.29 -0.08 -1.54
H 3.91 -1.07 1.05
H -3.55 -2.07 0.95
C -3.54 0.21 -0.48
C -0.01 -0.66 0.42
C 2.87 -1.37 1.14
C -1.12 0.05 -0.14
C -2.56 -1.66 0.79
H 2.78 -2.37 0.71
H 1.73 0.65 -2.12
H 1.71 1.52 2.10
N -1.56 -2.33 1.31
C -2.09 1.89 -1.39
C -0.31 -1.82 1.11
Si 1.79 -0.13 0.26
H -1.97 2.81 -1.95
H 2.63 -1.44 2.20
H -4.24 1.88 -1.60
H 2.13 -1.06 -2.01
C 2.03 1.54 1.06
H -4.53 -0.21 -0.31
H 3.35 0.16 -1.63
C -2.42 -0.46 0.05
C -3.38 1.37 -1.19

Structure: C[Si](C)(C)c1cncc2ccccc12

21
C6H12O2Si
H 2.23 0.27 2.56
H 0.77 0.06 -1.54
H -3.98 -0.61 -0.46
H 3.81 2.00 -0.78
H 2.84 1.10 -2.07
H -0.62 -1.73 -1.28
H 3.61 2.11 1.83
H 1.24 2.42 2.12
Si 2.29 1.47 1.69
C -3.70 -1.62 -0.17
C 2.96 1.38 -1.03
H -2.14 0.17 0.64
C 0.96 0.06 -0.46
H 1.19 -0.97 -0.15
C -1.44 -1.32 -0.71
O -0.19 0.50 0.24
H -4.51 -2.31 -0.42
O -2.57 -2.06 -0.89
C -1.32 -0.24 0.07
C 2.10 0.97 -0.09
H -3.52 -1.65 0.91

Structure: C=C([SiH3])CO/C=C/OC

27
C12H12O3
C -0.66 -0.39 -0.66
H 1.00 1.32 5.83
H -1.99 -1.94 -1.33
C -0.38 -1.64 -2.71
H 2.10 0.63 -2.33
C -0.18 -2.92 -4.68
O -0.89 -2.62 -3.49
C -0.08 1.27 5.73
H -0.14 -2.06 -5.35
H -0.73 -3.73 -5.16
H 1.90 1.90 -0.32
H -0.35 0.22 5.62
C 0.50 0.35 -0.93
H -1.22 -0.19 0.24
H -0.92 2.92 2.25
C -0.18 2.14 2.19
C 0.41 1.75 1.10
C -1.10 -1.37 -1.53
H 1.34 -1.10 -3.89
C 0.99 1.39 -0.02
C -0.51 2.02 4.51
H 0.84 -3.26 -4.45
C 0.77 -0.91 -2.99
O -1.30 2.93 4.47
C 1.20 0.07 -2.10
H -0.56 1.69 6.60
O 0.13 1.54 3.41

Structure: COc1ccc(C=C=COC(C)=O)cc1

17
C5H6ClF3O2
Cl 2.69 -0.83 1.88
O -0.52 0.45 -0.11
H -1.90 -0.76 0.85
C -2.73 1.12 0.29
H 2.74 -1.82 -0.24
F -3.99 0.70 0.43
H -2.16 -0.55 -0.89
C 1.78 0.10 -0.50
H 1.97 0.18 -1.58
O 0.15 -1.67 -0.43
H 3.84 -0.43 -0.12
C 0.41 -0.50 -0.34
F -2.70 2.01 -0.71
C 2.84 -0.80 0.10
F -2.39 1.76 1.41
H 1.81 1.09 -0.07
C -1.84 -0.06 0.02

Structure: O=C(CCCl)OCC(F)(F)F

23
C9H11FOSi
C 0.83 -1.45 -1.71
H 1.59 -0.59 1.24
C -1.43 0.94 1.08
C 0.27 2.45 1.77
C -0.57 -1.94 -1.46
C -0.49 -0.10 0.99
H -0.23 -2.82 1.11
C 0.85 0.19 1.31
H 2.00 0.22 -2.35
H -2.43 -1.96 0.56
H 0.55 -0.09 -3.34
H -1.31 -1.38 -2.04
H -1.77 3.03 1.55
F 0.64 3.69 2.15
H -0.63 -3.00 -1.73
H -2.47 0.75 0.85
C 0.96 -0.08 -2.32
C -1.05 2.22 1.47
H 2.26 1.69 1.95
C 1.24 1.46 1.70
Si -0.98 -1.78 0.37
O 1.79 -2.11 -1.40
H 0.37 0.64 -1.75

Structure: CC(=O)C[SiH2]c1ccc(F)cc1